## Isomers, calculated (gas phase, 298.15 K, ±0.3 kcal/mol)

### C9H15NO2

isomer: ΔH relative to the lowest isomer listed (kcal/mol)
O=C(O)[C@@H]1C[C@H]2CCCN[C@@H]2C1: 1.2
O=C(O)[C@@H]1C[C@@H]2CCCN[C@H]2C1: 1.0
O=C(O)[C@@H]1C[C@H]2CCCN[C@H]2C1: 0.1
O=C(O)[C@@H]1C[C@@H]2CCCN[C@@H]2C1: 0.0

### C14H19N3O3S2

C#C[C@@H]1[C@@H](CS(=O)(=O)c2nc(C(C)(C)C)ns2)C[C@@H]1C(N)=O: 3.0
C#C[C@@H]1[C@H](CS(=O)(=O)c2nc(C(C)(C)C)ns2)C[C@H]1C(N)=O: 2.4
C#C[C@@H]1[C@H](CS(=O)(=O)c2nc(C(C)(C)C)ns2)C[C@@H]1C(N)=O: 2.4
C#C[C@@H]1[C@@H](CS(=O)(=O)c2nc(C(C)(C)C)ns2)C[C@H]1C(N)=O: 0.0